Bonds broken and formed, calculated (isolated molecules, 298.15 K, bond dissociation enthalpies in kJ/mol, ±2 kJ/mol)

C=CC(C)(C)CCO + CCl → C=CC(C)(C)CC(C)O + Cl: ΔH -43 kJ/mol
  broken: C-H in C=CC(C)(C)CCO 388, C-Cl in CCl 350
  formed: C-C in C=CC(C)(C)CC(C)O 350, H-Cl in Cl 431

CC(C)(C)c1ccc2c(C(C)(C)C)c[nH]c2c1 + Br → CC(C)(C)c1ccc2c(Br)c[nH]c2c1 + CC(C)C: ΔH 38 kJ/mol
  broken: C-C in CC(C)(C)c1ccc2c(C(C)(C)C)c[nH]c2c1 446, Br-H in Br 365
  formed: C-Br in CC(C)(C)c1ccc2c(Br)c[nH]c2c1 368, C-H in CC(C)C 405

CC(=O)OOCc1ccco1 + C → COC(C)=O + OCc1ccco1: ΔH -216 kJ/mol
  broken: O-O in CC(=O)OOCc1ccco1 155, C-H in C 438
  formed: O-C in COC(C)=O 365, O-H in OCc1ccco1 444

CCc1ccc2cc(C)oc2c1 + OO → CCc1ccc2cc(O)oc2c1 + CO: ΔH -199 kJ/mol
  broken: C-C in CCc1ccc2cc(C)oc2c1 474, O-O in OO 210
  formed: C-O in CCc1ccc2cc(O)oc2c1 499, C-O in CO 384

CCCCCCCCC + OO → CO + CCCCCCCCO: ΔH -193 kJ/mol
  broken: C-C in CCCCCCCCC 371, O-O in OO 210
  formed: C-O in CO 384, C-O in CCCCCCCCO 390